Interaction energies (calculated, gas phase, molecules kept rigid in the shapes that they have in contact, zero with the same shapes far apart, from a machine-learned potential, ±0.4 kJ/mol)

2-pyridone (O=c1cccc[nH]1) and neopentane (CC(C)(C)C), N···C

distance (Å): interaction energy (kJ/mol)
3.13: -8
3.33: -13
3.53: -14
3.73: -14
3.93: -12
4.23: -9
4.53: -7
5.03: -4
5.53: -3
6.53: -1
7.53: 0
9.53: 0

Cc1cnc[nH]1 and acetylene (C#C), N···H

1.81: -9
2.01: -17
2.21: -19
2.41: -18
2.61: -16
2.91: -12
3.21: -10
3.71: -6
4.21: -4
5.21: -2
6.21: -1
8.21: 0

CP(C)CCl and acetone (CC(C)=O), Cl···C

3.00: -13
3.20: -22
3.40: -24
3.60: -23
3.80: -20
4.10: -16
4.40: -12
4.90: -8
5.40: -5
6.40: -2
7.40: -1
9.40: 0

O=CBCO and fluoroform (FC(F)F), O···C

2.68: -14
2.88: -21
3.08: -22
3.28: -21
3.48: -20
3.78: -17
4.08: -14
4.58: -10
5.08: -7
6.08: -4
7.08: -2
9.08: -1

P/C=C/Br and formamide (NC=O), P···O

2.87: -18
3.07: -24
3.27: -26
3.47: -25
3.67: -23
3.97: -19
4.27: -15
4.77: -10
5.27: -6
6.27: -3
7.27: -1
9.27: 0

cyclopentadiene (C1=CCC=C1) and phenol (Oc1ccccc1), C···H

2.00: -12
2.20: -22
2.40: -25
2.60: -23
2.80: -21
3.10: -16
3.40: -12
3.90: -7
4.40: -4
5.40: -2
6.40: -1
8.40: 0